Calculated positions (Å) and forces (eV/Å, ±0.009), a distorted molecule. Atoms in the order of the SMILES, hydrogens last

Cc1ccc(/C=C\CCC#N)cc1

Energy above the relaxed shape: 11.44 eV

atom x y z Fx Fy Fz
C1 -2.57 -1.06 3.15 -7.20 -0.45 -1.16
C2 -2.03 -0.20 2.15 6.20 -2.41 -5.52
C3 -1.33 0.99 2.27 -0.63 -5.55 -5.26
C4 -0.47 1.57 1.36 1.46 7.03 0.62
C5 -0.04 1.24 0.17 -4.25 -9.02 -0.78
C6 0.54 1.74 -0.97 4.70 -1.72 -0.68
C7 1.70 1.38 -1.60 -1.26 -3.92 2.39
C8 2.36 -0.07 -1.37 0.34 8.32 7.91
C9 2.65 -0.77 -2.47 -9.18 7.64 -12.05
C10 1.26 -1.19 -3.20 -6.17 -2.79 -0.34
N11 0.08 -1.54 -3.51 8.09 2.48 1.83
C12 -0.74 -0.38 -0.17 0.47 1.21 1.57
C13 -1.51 -1.08 0.84 6.82 21.09 1.46
H14 -3.70 -0.56 3.32 2.35 -1.34 0.15
H15 -2.23 -1.26 4.09 1.74 0.31 2.37
H16 -2.90 -2.09 2.77 0.66 1.46 0.06
H17 -1.62 1.34 3.08 -1.61 4.68 7.39
H18 -0.16 2.78 1.50 -0.80 -3.04 0.59
H19 0.25 2.62 -1.27 -1.85 5.07 -1.37
H20 2.21 2.08 -2.16 0.60 0.88 -1.52
H21 3.35 0.18 -0.76 -1.30 -0.35 -1.59
H22 1.89 -0.56 -0.55 -0.93 -0.56 -0.19
H23 3.15 -1.44 -2.25 8.30 -11.95 2.45
H24 3.00 -0.18 -3.39 0.59 -0.46 1.67
H25 -0.43 -0.68 -1.25 -0.80 -0.16 2.10
H26 -1.81 -1.86 0.74 -6.35 -16.45 -2.10